Computed binding of pairs of molecules (isolated molecules, best geometry found, against the relaxed molecules far apart, ±0.004 eV)

pair: energy gained on contact (eV)
ClCC1CCC1 with Br: 0.171
C#CCCN=O with Nc1ccccc1: 0.225
NC=O with FF: 0.088

17
ClCC1CCC1 and Br, energy gained on contact 0.171 eV
Cl 0.3431 2.6307 0.8085
C -0.5451 1.4062 -0.1656
C -0.0101 0.0286 0.0982
C -0.5623 -1.1192 -0.7805
C 0.8576 -1.7272 -0.7777
C 1.4045 -0.3325 -0.3999
H -0.4115 1.6965 -1.2048
H -1.5934 1.4992 0.1087
H -0.1201 -0.2183 1.1548
H -0.8305 -0.7529 -1.7724
H -1.3828 -1.7114 -0.3832
H 0.9788 -2.4314 0.0430
H 1.2166 -2.1841 -1.6960
H 1.6545 0.2474 -1.2894
H 2.2258 -0.2709 0.3088
Br -2.1369 1.2633 3.2974
H -1.0881 1.9760 2.6499

25
C#CCCN=O and Nc1ccccc1, energy gained on contact 0.225 eV
C -3.3259 2.0556 -1.0344
C -2.9173 1.2160 -0.2729
C -2.4052 0.1790 0.6178
C -1.5352 -0.8144 -0.1368
N -0.9780 -1.7980 0.8269
O -0.6605 -2.8422 0.3073
H -3.6894 2.7997 -1.6984
H -3.2395 -0.3385 1.0934
H -1.8117 0.6353 1.4107
H -2.0703 -1.3481 -0.9212
H -0.6732 -0.3066 -0.5743
N 2.5130 -2.0826 0.4093
C 2.0202 -0.7987 0.1811
C 1.9983 -0.2612 -1.1085
C 1.5265 1.0275 -1.3262
C 1.0737 1.8069 -0.2655
C 1.1099 1.2786 1.0209
C 1.5759 -0.0106 1.2463
H 2.1199 -2.5308 1.2211
H 2.4565 -2.6895 -0.3919
H 2.3452 -0.8601 -1.9407
H 1.5085 1.4219 -2.3326
H 0.6997 2.8050 -0.4388
H 0.7685 1.8719 1.8583
H 1.5906 -0.4163 2.2492

8
NC=O and FF, energy gained on contact 0.088 eV
N 0.0676 0.4668 0.9532
C 1.1210 -0.2022 0.4312
O 1.1148 -0.7692 -0.6398
H -0.7995 0.4892 0.4477
H 0.1250 0.8878 1.8595
H 2.0065 -0.1796 1.0818
F -1.1705 -0.4610 -1.7932
F -2.4648 -0.2318 -2.3404